Calculated enthalpies of isomers (gas phase, 298.15 K)

**C8H15NO (±0.009 eV)**

isomer: enthalpy above the lowest of these (eV)
N[C@@]12CCC[C@H]1CCOC2: 0.068
N[C@@]12CCC[C@@H]1CCOC2: 0.000

**C5H12BClO4 (±0.02 eV)**

COC(CCl)(CB(O)O)OC: 0.000
COC(CCCl)(OC)B(O)O: 0.322

**C11H16ClFN2O (±0.011 eV)**

CO[C@@H](N)c1ccc(F)c([C@@H](C)[C@@H](C)Cl)n1: 0.001
CO[C@@H](N)c1ccc(F)c([C@H](C)[C@H](C)Cl)n1: 0.000
CO[C@@H](N)c1ccc(F)c([C@H](C)[C@@H](C)Cl)n1: 0.014
CO[C@@H](N)c1ccc(F)c([C@@H](C)[C@H](C)Cl)n1: 0.007

**C11H10N4S (±0.011 eV)**

Nc1cc(S)cc(/N=C/c2ccnnc2)c1: 0.000
Nc1cc(S)cc(/N=C\c2ccnnc2)c1: 0.180

**C11H9BN2O4 (±0.03 eV)**

O=[N+]([O-])c1ccc(-c2ncccc2B(O)O)cc1: 3.606
C#CC#Cc1cnc(N)c(B(O)OC(=O)OC)c1: 3.577
O=[N+]([O-])c1ccc(-c2cccnc2B(O)O)cc1: 3.607
N#Cc1ccc([C@@H]2C(=O)NC(=O)[C@H]2B(O)O)cc1: 0.000

**C10H15N5Si (±0.03 eV)**

C[Si](C)(C)n1ncc(Cc2cnccn2)n1: 0.000
CN(c1ccnc2cnnnc12)[Si](C)(C)C: 0.914

**C13H13NO3 (±0.012 eV)**

COc1ccc([C@H]2C=C[C@@H]([N+](=O)[O-])C=C2)cc1: 0.000
COc1ccc([C@H]2C=C[C@H]([N+](=O)[O-])C=C2)cc1: 0.030

**C14H22N2O2S (±0.013 eV)**

CN(CNO)[C@@H]1Cc2cccc(CCO)c2[C@H](S)C1: 0.079
CN(CNO)[C@@H]1Cc2cccc(CCO)c2[C@@H](S)C1: 0.000